Reaction energies (computed, gas phase, 298.15 K, machine-learned potential, ±0.6 kcal/mol):

reaction	type	ΔH (kcal/mol)	Gibbs energy of reaction (kcal/mol)
CC(O)C(O)CC#N → CC=C(O)CC#N + O	loss of water	9.1	-3.2
CC(O)C(O)CC#N + ClCl → CC(O)C(O)C(Cl)C#N + Cl	chlorination of a saturated carbon	-22.7	-21.9
CC(O)C(O)CC#N + C → CC#N + CC(O)C(C)O	exchange of groups with methane	2.1	0.6
CC(O)C(O)CC#N + O → CC(O)C(O)CC(N)=O	addition of water to the C≡N bond	-20.2	-8.6